**Conformers, calculated (isolated molecules, atoms numbered as in the SMILES, hydrogens last, machine-learned potential, ±0.004 eV)**

Cc1ccc(C/N=C\C(F)(F)F)cc1:

conformer: shape, energy above the lowest (eV)
1: C4-C5-C6-N7 -114°; C5-C6-N7-C8 117°; N7-C8-C9-F10 -179°, 0.000
2: C4-C5-C6-N7 -58°; C5-C6-N7-C8 -113°; N7-C8-C9-F10 -64°, 0.004
3: C4-C5-C6-N7 -124°; C5-C6-N7-C8 117°; N7-C8-C9-F10 -178°, 0.004

Cc1ccc(CC(=O)C(=O)CCO)cc1:

1: C4-C5-C6-C7 -101°; C5-C6-C7-O8 -104°; C6-C7-C9-O10 22°; C7-C9-C11-C12 -173°; C9-C11-C12-O13 -64°; hydrogen bond O13-H···O10 2.20 Å, 0.000
2: C4-C5-C6-C7 -103°; C5-C6-C7-O8 -104°; C6-C7-C9-O10 22°; C7-C9-C11-C12 -174°; C9-C11-C12-O13 -64°; hydrogen bond O13-H···O10 2.21 Å, 0.000
3: C4-C5-C6-C7 110°; C5-C6-C7-O8 105°; C6-C7-C9-O10 -20°; C7-C9-C11-C12 173°; C9-C11-C12-O13 64°; hydrogen bond O13-H···O10 2.20 Å, 0.001
4: C4-C5-C6-C7 -103°; C5-C6-C7-O8 -104°; C6-C7-C9-O10 20°; C7-C9-C11-C12 177°; C9-C11-C12-O13 65°; hydrogen bond O13-H···O10 2.23 Å, 0.002
5: C4-C5-C6-C7 -89°; C5-C6-C7-O8 2°; C6-C7-C9-O10 -3°; C7-C9-C11-C12 176°; C9-C11-C12-O13 63°; hydrogen bond O13-H···O10 2.20 Å, 0.061

O[C@H](c1nnns1)[C@H]1CCCNC1:

1: H14-O1-C2-C3 -68°; O1-C2-C3-N4 136°; O1-C2-C8-C9 175°; C2 on C8 equatorial, 0.000
2: H14-O1-C2-C3 -174°; O1-C2-C3-N4 -179°; O1-C2-C8-C9 -65°; C2 on C8 equatorial, 0.007
3: H14-O1-C2-C3 -8°; O1-C2-C3-N4 4°; O1-C2-C8-C9 -61°; C2 on C8 equatorial; hydrogen bond O1-H···N4 2.08 Å, 0.010
4: H14-O1-C2-C3 -73°; O1-C2-C3-N4 161°; O1-C2-C8-C9 64°; C2 on C8 equatorial, 0.038
5: H14-O1-C2-C3 93°; O1-C2-C3-N4 175°; O1-C2-C8-C9 71°; C2 on C8 equatorial, 0.066

O[C@H](c1nnns1)[C@@H]1CCCNC1:

1: H14-O1-C2-C3 -7°; O1-C2-C3-N4 3°; O1-C2-C8-C9 62°; C2 on C8 equatorial; hydrogen bond O1-H···N4 2.08 Å, 0.000
2: H14-O1-C2-C3 171°; O1-C2-C3-N4 166°; O1-C2-C8-C9 -169°; C2 on C8 equatorial, 0.018
3: H14-O1-C2-C3 5°; O1-C2-C3-N4 -9°; O1-C2-C8-C9 -164°; C2 on C8 equatorial; hydrogen bond O1-H···N4 2.06 Å, 0.036
4: H14-O1-C2-C3 -170°; O1-C2-C3-N4 -179°; O1-C2-C8-C9 58°; C2 on C8 equatorial, 0.043
5: H14-O1-C2-C3 -66°; O1-C2-C3-N4 131°; O1-C2-C8-C9 -60°; C2 on C8 equatorial, 0.062

O=C(O)[C@H](CO)C[C@H]1CO1:

1: O1-C2-O3-H11 179°; O1-C2-C4-C5 -142°; C2-C4-C5-O6 -67°; C4-C5-O6-H15 -80°; C2-C4-C7-C8 173°; hydrogen bond O3-H···O6 1.82 Å; hydrogen bond O6-H···O10 2.01 Å, 0.000
2: O1-C2-O3-H11 -1°; O1-C2-C4-C5 4°; C2-C4-C5-O6 60°; C4-C5-O6-H15 -69°; C2-C4-C7-C8 -174°; hydrogen bond O6-H···O1 2.17 Å, 0.046
3: O1-C2-O3-H11 3°; O1-C2-C4-C5 -1°; C2-C4-C5-O6 63°; C4-C5-O6-H15 -69°; C2-C4-C7-C8 67°; hydrogen bond O6-H···O1 2.17 Å, 0.065
4: O1-C2-O3-H11 1°; O1-C2-C4-C5 24°; C2-C4-C5-O6 162°; C4-C5-O6-H15 83°; C2-C4-C7-C8 -176°; hydrogen bond O6-H···O10 1.97 Å, 0.074
5: O1-C2-O3-H11 0°; O1-C2-C4-C5 113°; C2-C4-C5-O6 74°; C4-C5-O6-H15 -52°; C2-C4-C7-C8 -66°, 0.093

O=C(O)[C@H](CO)C[C@@H]1CO1:

1: O1-C2-O3-H11 0°; O1-C2-C4-C5 119°; C2-C4-C5-O6 -176°; C4-C5-O6-H15 80°; C2-C4-C7-C8 73°; hydrogen bond O6-H···O10 2.01 Å, 0.000
2: O1-C2-O3-H11 -177°; O1-C2-C4-C5 -158°; C2-C4-C5-O6 -53°; C4-C5-O6-H15 -71°; C2-C4-C7-C8 59°; hydrogen bond O3-H···O6 1.74 Å; hydrogen bond O6-H···O10 1.86 Å, 0.030
3: O1-C2-O3-H11 177°; O1-C2-C4-C5 1°; C2-C4-C5-O6 -65°; C4-C5-O6-H15 69°; C2-C4-C7-C8 -99°; hydrogen bond O3-H···O10 1.76 Å; hydrogen bond O6-H···O1 2.16 Å, 0.060
4: O1-C2-O3-H11 179°; O1-C2-C4-C5 -5°; C2-C4-C5-O6 61°; C4-C5-O6-H15 -64°; C2-C4-C7-C8 -97°; hydrogen bond O3-H···O10 1.76 Å; hydrogen bond O6-H···O1 2.05 Å, 0.066
5: O1-C2-O3-H11 -177°; O1-C2-C4-C5 137°; C2-C4-C5-O6 67°; C4-C5-O6-H15 -170°; C2-C4-C7-C8 69°; hydrogen bond O3-H···O6 1.79 Å, 0.100